# Conformers, computed (gas phase, atoms numbered as in the SMILES, hydrogens last, ±0.1 kcal/mol)

## C1C[C@H]2CCNC[C@@H](CO[C@H]3CCCNCS3)[C@H]2C1

| conformer | shape | energy above the lowest (kcal/mol) |
| --- | --- | --- |
| 1 | C7-C8-C9-O10 -176°; C8-C9-O10-C11 -176°; C9-O10-C11-C12 165° | 0.00 |
| 2 | C7-C8-C9-O10 -64°; C8-C9-O10-C11 162°; C9-O10-C11-C12 66° | 0.20 |
| 3 | C7-C8-C9-O10 -61°; C8-C9-O10-C11 109°; C9-O10-C11-C12 87° | 0.54 |
| 4 | C7-C8-C9-O10 90°; C8-C9-O10-C11 172°; C9-O10-C11-C12 64° | 1.30 |
| 5 | C7-C8-C9-O10 -174°; C8-C9-O10-C11 -177°; C9-O10-C11-C12 88° | 1.69 |

## C1CNCS[C@H]2CC[C@H]2C1

| conformer | shape | energy above the lowest (kcal/mol) |
| --- | --- | --- |
| 1 | differs in other angles | 0.00 |
| 2 | differs in other angles | 0.67 |
| 3 | differs in other angles | 1.32 |
| 4 | differs in other angles | 4.61 |
| 5 | differs in other angles | 4.81 |

## C1CNCS[C@H]2CC[C@@H]2C1

| conformer | shape | energy above the lowest (kcal/mol) |
| --- | --- | --- |
| 1 | differs in other angles | 0.00 |
| 2 | differs in other angles | 1.06 |
| 3 | differs in other angles | 1.06 |

## C1CNCSC[C@H](Oc2nnsn2)C1

| conformer | shape | energy above the lowest (kcal/mol) |
| --- | --- | --- |
| 1 | C6-C7-O8-C9 153°; C7-O8-C9-N10 178° | 0.00 |
| 2 | C6-C7-O8-C9 154°; C7-O8-C9-N10 178° | 1.01 |
| 3 | C6-C7-O8-C9 78°; C7-O8-C9-N10 3° | 1.85 |
| 4 | C6-C7-O8-C9 151°; C7-O8-C9-N10 179° | 2.00 |

## C1CNN[C@H]2CCC[C@H]2C1

| conformer | shape | energy above the lowest (kcal/mol) |
| --- | --- | --- |
| 1 | differs in other angles | 0.00 |
| 2 | differs in other angles | 0.98 |
| 3 | differs in other angles | 2.12 |
| 4 | differs in other angles | 3.00 |

## C1CNN[C@H]2CCC[C@@H]2C1

| conformer | shape | energy above the lowest (kcal/mol) |
| --- | --- | --- |
| 1 | differs in other angles | 0.00 |
| 2 | differs in other angles | 0.61 |
| 3 | differs in other angles | 2.20 |
| 4 | differs in other angles | 4.91 |